# Calculated reaction enthalpies from bond strengths (gas phase, 298.15 K, bond dissociation enthalpies in kcal/mol, machine-learned potential, ±0.5 kcal/mol)

C=CCNCC(C)=O + Br -> CBr + C=CCNCC=O: ΔH 12.7 kcal/mol
  broken: C-C in C=CCNCC(C)=O 84.1, Br-H in Br 87.2
  formed: C-Br in CBr 70.2, C-H in C=CCNCC=O 88.4

C=CCNCCC + OO -> CCCO + C=CCNO: ΔH -24.2 kcal/mol
  broken: C-N in C=CCNCCC 82.9, O-O in OO 50.1
  formed: C-O in CCCO 94.0, N-O in C=CCNO 63.2